Reaction enthalpies from bond strengths, computed (gas phase, 298.15 K, bond dissociation enthalpies in kcal/mol, machine-learned potential, ±0.5 kcal/mol):

CC(C)(C)COCC(N)=O + Cl -> CC(C)(C)COC(Cl)C(N)=O + [H][H]; broken C-H in CC(C)(C)COCC(N)=O 88.9, Cl-H in Cl 103.0; formed C-Cl in CC(C)(C)COC(Cl)C(N)=O 74.0, H-H in [H][H] 104.1; ΔH 191.9 - 178.1 = 13.8 kcal/mol